Bond dissociation enthalpies (computed, gas phase, 298.15 K, machine-learned potential, ±2 kJ/mol)

**CCS(C)=O**

bond: radicals formed | bond dissociation enthalpy (kJ/mol)
- C-C: methyl radical, [CH3] + [CH2]S(C)=O | 378
- C-S: ethyl radical, [CH2]C + C[S]=O | 226
- C-S: CC[S]=O + methyl radical, [CH3] | 228
- C-H: [CH2]CS(C)=O + hydrogen atom, [H] | 420
- C-H: C[CH]S(C)=O + hydrogen atom, [H] | 411
- C-H: [CH2]S(=O)CC + hydrogen atom, [H] | 423

**CCc1ccc(F)cc1**

- C-C: methyl radical, [CH3] + [CH2]c1ccc(F)cc1 | 325
- C-C: ethyl radical, [CH2]C + Fc1cc[c]cc1 | 430
- C-F: CCc1cc[c]cc1 + fluorine atom, [F] | 530
- C-H: [CH2]Cc1ccc(F)cc1 + hydrogen atom, [H] | 426
- C-H: C[CH]c1ccc(F)cc1 + hydrogen atom, [H] | 366
- C-H: CCc1[c]cc(F)cc1 + hydrogen atom, [H] | 472
- C-H: CCc1c[c]c(F)cc1 + hydrogen atom, [H] | 481

**CCc1ccc(N)cc1**

- C-C: methyl radical, [CH3] + [CH2]c1ccc(N)cc1 | 319
- C-C: ethyl radical, [CH2]C + Nc1cc[c]cc1 | 429
- C-N: CCc1cc[c]cc1 + amino radical, [NH2] | 434
- C-H: [CH2]Cc1ccc(N)cc1 + hydrogen atom, [H] | 425
- C-H: C[CH]c1ccc(N)cc1 + hydrogen atom, [H] | 362
- C-H: CCc1[c]cc(N)cc1 + hydrogen atom, [H] | 470
- C-H: CCc1c[c]c(N)cc1 + hydrogen atom, [H] | 473
- N-H: CCc1ccc([NH])cc1 + hydrogen atom, [H] | 376